Proton affinities, calculated (gas phase, 298.15 K, ±0.02 eV)

**CC(=O)OCNS(=O)(=O)CCl**

ion formed,atom,proton affinity (eV)
CC(=[OH+])OCNS(=O)(=O)CCl,O,8.730
CC(=O)OCNS(=O)(=[OH+])CCl,O,8.361
CC(=O)[OH+]CNS(=O)(=O)CCl,O,8.042

**C#Cc1cccc(C(=O)CN(C)C)c1**

ion formed,atom,proton affinity (eV)
C#Cc1cccc(C(=O)C[NH+](C)C)c1,N,10.096

**C#Cc1ccc(C(C)=O)nc1**

ion formed,atom,proton affinity (eV)
C#Cc1ccc(C(C)=O)[nH+]c1,N,9.564
C#Cc1ccc(C(C)=[OH+])nc1,O,9.052